# Conformers of c1nc(CC[C@H]2C[C@@H]3CCCSS[C@H]3CN2)co1 (computed, isolated molecules, atoms numbered as in the SMILES, hydrogens last, from a machine-learned potential, ±0.4 kJ/mol)

conformer: shape, energy above the lowest (kJ/mol)
1: N2-C3-C4-C5 -59°; C3-C4-C5-C6 -61°; C4-C5-C6-C7 173°, 0.00
2: N2-C3-C4-C5 59°; C3-C4-C5-C6 -179°; C4-C5-C6-C7 171°, 3.22
3: N2-C3-C4-C5 -82°; C3-C4-C5-C6 59°; C4-C5-C6-C7 -86°; hydrogen bond N16-H···N2 2.26 Å, 3.77
4: N2-C3-C4-C5 -57°; C3-C4-C5-C6 -59°; C4-C5-C6-C7 174°, 5.55
5: N2-C3-C4-C5 -73°; C3-C4-C5-C6 89°; C4-C5-C6-C7 167°; hydrogen bond N16-H···N2 2.07 Å, 6.56